Reaction thermochemistry, computed (gas phase, 298.15 K, machine-learned potential, ±0.8 kcal/mol)

reaction                                                                                                       type                                                 heat of reaction (kcal/mol)  ΔG (kcal/mol)
O=Cc1cccc(C(=O)OCCO)c1 + chlorine (ClCl) = O=Cc1cc(Cl)cc(C(=O)OCCO)c1 + hydrogen chloride (Cl)                 chlorination of the aromatic ring                    -27.9                        -27.4
O=Cc1cccc(C(=O)OCCO)c1 = C=COC(=O)c1cccc(C=O)c1 + water (O)                                                    loss of water                                        9.0                          -2.7
O=Cc1cccc(C(=O)OCCO)c1 = O=CCOC(=O)c1cccc(C=O)c1 + hydrogen ([H][H])                                           loss of hydrogen from the alcohol                    20.2                         11.4
O=Cc1cccc(C(=O)OCCO)c1 + chlorine (ClCl) = O=Cc1cccc(C(=O)OC(Cl)CO)c1 + hydrogen chloride (Cl)                 chlorination of a saturated carbon                   -29.9                        -29.3
NC(=O)c1cc(C(F)(F)F)[nH]n1 + chlorine (ClCl) = NC(=O)c1n[nH]c(C(F)(F)F)c1Cl + hydrogen chloride (Cl)           chlorination of the aromatic ring                    -22.0                        -21.3
NC(=O)c1cc(C(F)(F)F)[nH]n1 + nitric acid (O[N+](=O)[O-]) = NC(=O)c1n[nH]c(C(F)(F)F)c1[N+](=O)[O-] + water (O)  nitration of the aromatic ring with nitric acid      -16.2                        -14.4
NC(=O)c1cc(C(F)(F)F)[nH]n1 + water (O) = ammonia (N) + O=C(O)c1cc(C(F)(F)F)[nH]n1                              hydrolysis of the C(=O)-N bond                       5.0                          5.5
CC#CCC=S + chlorine (ClCl) = S=CCC#CCCl + hydrogen chloride (Cl)                                               chlorination of a saturated carbon                   -23.9                        -23.0
CC#CCC=S + hydrogen ([H][H]) = CC=CCC=S                                                                        hydrogenation of the C#C bond to C=C                 -39.6                        -30.0
CC#CCC=S + methane (C) = C#CCC=S + ethane (CC)                                                                 exchange of groups with methane                      7.2                          7.3
CC#CCC=S + methane (C) = propyne (C#CC) + CCC=S                                                                exchange of groups with methane                      4.5                          4.3
CSc1cccc(CCC(C)=O)c1 + chlorine (ClCl) = CSc1cccc(CCC(C)=O)c1Cl + hydrogen chloride (Cl)                       chlorination of the aromatic ring                    -27.9                        -27.3
CSc1cccc(CCC(C)=O)c1 + methane (C) = acetone (CC(C)=O) + CCc1cccc(SC)c1                                        exchange of groups with methane                      3.9                          0.8
CSc1cccc(CCC(C)=O)c1 + hydrogen peroxide (OO) = CC(=O)CCc1cccc(S(C)=O)c1 + water (O)                           oxidation of the sulfur atom with hydrogen peroxide  -50.7                        -49.4
CSc1cccc(CCC(C)=O)c1 + chlorine (ClCl) = CSc1cc(CCC(C)=O)ccc1Cl + hydrogen chloride (Cl)                       chlorination of the aromatic ring                    -27.3                        -26.9